# Tautomers (calculated, gas phase, 298.15 K, ±0.4 kcal/mol)

tautomer A: tautomer B, ΔH (A to B) (kcal/mol), ΔG (A to B) (kcal/mol), B at equilibrium (%)
O=[N+]([O-])NCC=C(O)O: O=C(O)CCN[N+](=O)[O-], -21.5, -22.2, >99